Calculated positions (Å), a relaxed molecule. Atoms in the order of the SMILES, hydrogens last

CC#CC(O)(O)CCO:

19
CC#CC(O)(O)CCO
C -0.283 2.217 3.154
C -0.269 1.505 1.879
C -0.252 0.931 0.819
C -0.247 0.193 -0.455
O -1.570 -0.129 -0.844
O 0.364 1.023 -1.404
C 0.481 -1.144 -0.302
C 0.388 -2.019 -1.533
O 1.039 -1.348 -2.618
H -1.302 2.467 3.443
H 0.153 1.604 3.939
H 0.288 3.140 3.083
H -2.033 0.706 -0.951
H 0.626 0.448 -2.137
H 1.524 -0.933 -0.065
H 0.040 -1.678 0.538
H -0.658 -2.202 -1.776
H 0.882 -2.973 -1.337
H 0.830 -1.807 -3.432